Conformers (computed, gas phase, atoms numbered as in the SMILES, hydrogens last, ±0.1 kcal/mol):

CO/C(CC(C)C)=N/CCC#N:

{"conformer": "1", "shape": "C1-O2-C3-C4 179°; O2-C3-C4-C5 -73°; C3-C4-C5-C6 174°; C3-N8-C9-C10 107°; N8-C9-C10-C11 -66°", "delta_e_kcal_per_mol": 0.00}
{"conformer": "2", "shape": "C1-O2-C3-C4 -177°; O2-C3-C4-C5 69°; C3-C4-C5-C6 62°; C3-N8-C9-C10 146°; N8-C9-C10-C11 -63°", "delta_e_kcal_per_mol": 0.16}
{"conformer": "3", "shape": "C1-O2-C3-C4 -179°; O2-C3-C4-C5 70°; C3-C4-C5-C6 63°; C3-N8-C9-C10 179°; N8-C9-C10-C11 -180°", "delta_e_kcal_per_mol": 0.46}
{"conformer": "4", "shape": "C1-O2-C3-C4 -178°; O2-C3-C4-C5 104°; C3-C4-C5-C6 178°; C3-N8-C9-C10 -147°; N8-C9-C10-C11 -179°", "delta_e_kcal_per_mol": 0.61}
{"conformer": "5", "shape": "C1-O2-C3-C4 -180°; O2-C3-C4-C5 69°; C3-C4-C5-C6 61°; C3-N8-C9-C10 -171°; N8-C9-C10-C11 63°", "delta_e_kcal_per_mol": 0.85}

CO/C(CC(C)C)=N\CCC#N:

{"conformer": "1", "shape": "C1-O2-C3-C4 35°; O2-C3-C4-C5 66°; C3-C4-C5-C6 -172°; C3-N8-C9-C10 98°; N8-C9-C10-C11 -62°", "delta_e_kcal_per_mol": 0.00}
{"conformer": "2", "shape": "C1-O2-C3-C4 27°; O2-C3-C4-C5 -176°; C3-C4-C5-C6 72°; C3-N8-C9-C10 97°; N8-C9-C10-C11 -61°", "delta_e_kcal_per_mol": 0.27}
{"conformer": "3", "shape": "C1-O2-C3-C4 1°; O2-C3-C4-C5 -171°; C3-C4-C5-C6 72°; C3-N8-C9-C10 -176°; N8-C9-C10-C11 -179°", "delta_e_kcal_per_mol": 0.80}
{"conformer": "4", "shape": "C1-O2-C3-C4 19°; O2-C3-C4-C5 76°; C3-C4-C5-C6 66°; C3-N8-C9-C10 179°; N8-C9-C10-C11 -180°", "delta_e_kcal_per_mol": 1.06}
{"conformer": "5", "shape": "C1-O2-C3-C4 3°; O2-C3-C4-C5 172°; C3-C4-C5-C6 -72°; C3-N8-C9-C10 164°; N8-C9-C10-C11 -64°", "delta_e_kcal_per_mol": 1.10}

O=C1CC[C@@H](O)C[C@@H]1C(F)(F)F:

{"conformer": "1", "shape": "C4-C5-O6-H18 -174°; C7-C8-C9-F10 58°", "delta_e_kcal_per_mol": 0.00}
{"conformer": "2", "shape": "C4-C5-O6-H18 -173°; C7-C8-C9-F10 58°", "delta_e_kcal_per_mol": 1.61}
{"conformer": "3", "shape": "C4-C5-O6-H18 -64°; C7-C8-C9-F10 58°", "delta_e_kcal_per_mol": 1.61}
{"conformer": "4", "shape": "C4-C5-O6-H18 -172°; C7-C8-C9-F10 174°", "delta_e_kcal_per_mol": 3.85}
{"conformer": "5", "shape": "C4-C5-O6-H18 -69°; C7-C8-C9-F10 -67°", "delta_e_kcal_per_mol": 4.71}

NS(=O)(=O)Cc1ccncc1:

{"conformer": "1", "shape": "H12-N1-S2-O3 5°; N1-S2-C5-C6 59°; S2-C5-C6-C7 77°", "delta_e_kcal_per_mol": 0.00}
{"conformer": "2", "shape": "H12-N1-S2-O3 -4°; N1-S2-C5-C6 -180°; S2-C5-C6-C7 89°", "delta_e_kcal_per_mol": 0.77}
{"conformer": "3", "shape": "H12-N1-S2-O3 -180°; N1-S2-C5-C6 -54°; S2-C5-C6-C7 109°", "delta_e_kcal_per_mol": 0.85}

19
NS(=O)(=O)Cc1ccncc1 conformer 1, 0.00 kcal/mol
N -2.458 0.011 -0.140
S -1.785 -0.777 1.132
O -1.451 0.178 2.139
O -2.609 -1.908 1.414
C -0.260 -1.396 0.453
C 0.633 -0.311 -0.064
C 1.388 0.476 0.800
C 2.194 1.473 0.265
N 2.293 1.729 -1.042
C 1.562 0.970 -1.861
C 0.724 -0.049 -1.426
H -2.441 1.013 -0.017
H -3.380 -0.349 -0.341
H -0.539 -2.105 -0.324
H 0.194 -1.937 1.283
H 1.340 0.325 1.869
H 2.790 2.096 0.918
H 1.652 1.188 -2.917
H 0.153 -0.627 -2.140

19
NS(=O)(=O)Cc1ccncc1 conformer 2, 0.77 kcal/mol
N 3.243 0.889 -0.476
S 1.611 1.097 -0.433
O 1.316 2.024 0.612
O 1.160 1.300 -1.772
C 1.052 -0.512 0.092
C -0.443 -0.536 0.191
C -1.229 -0.879 -0.903
C -2.611 -0.873 -0.763
N -3.242 -0.553 0.370
C -2.477 -0.216 1.411
C -1.088 -0.190 1.373
H 3.703 1.493 0.190
H 3.598 1.002 -1.414
H 1.529 -0.701 1.051
H 1.425 -1.219 -0.646
H -0.778 -1.136 -1.851
H -3.244 -1.139 -1.600
H -3.001 0.047 2.321
H -0.524 0.104 2.247

19
NS(=O)(=O)Cc1ccncc1 conformer 3, 0.85 kcal/mol
N 1.465 0.793 -1.907
S 2.206 0.512 -0.485
O 3.474 -0.060 -0.791
O 2.076 1.706 0.282
C 1.264 -0.757 0.354
C -0.189 -0.418 0.484
C -1.147 -1.101 -0.259
C -2.485 -0.749 -0.125
N -2.917 0.223 0.680
C -1.990 0.875 1.388
C -0.630 0.598 1.329
H 0.548 1.206 -1.830
H 1.541 0.044 -2.577
H 1.418 -1.679 -0.204
H 1.753 -0.847 1.324
H -0.863 -1.905 -0.925
H -3.245 -1.274 -0.689
H -2.354 1.661 2.036
H 0.073 1.171 1.915